# Computed proton affinities (isolated molecules, 298.15 K, ±0.5 kcal/mol)

## C#CC1CCC(C#N)C1

| ion formed | atom | proton affinity (kcal/mol) |
| --- | --- | --- |
| C#CC1CCC(C#[NH+])C1 | N | 196.0 |

## C#CC1CCC(C=O)C1

| ion formed | atom | proton affinity (kcal/mol) |
| --- | --- | --- |
| C#CC1CCC(C=[OH+])C1 | O | 199.3 |

## C#CC1CCC(CN)C1

| ion formed | atom | proton affinity (kcal/mol) |
| --- | --- | --- |
| C#CC1CCC(C[NH3+])C1 | N | 227.7 |

## C#CC1CCC(N)C1

| ion formed | atom | proton affinity (kcal/mol) |
| --- | --- | --- |
| C#CC1CCC([NH3+])C1 | N | 226.2 |